# Geometry (calculated, isolated molecules, Å, at the energy minimum)

19
C6H10BrNO
C -1.28 1.05 -1.34
H -0.98 2.04 -0.96
N -0.74 -1.17 -0.39
C 1.12 0.36 -0.82
Br -1.98 0.40 1.73
H 0.58 1.49 0.95
H 0.70 -0.40 2.52
H -0.21 -0.50 -2.26
H 1.38 -1.43 1.26
O -2.36 0.89 -1.86
H 1.40 1.26 -1.39
C -0.26 -0.09 -1.25
H -1.03 -1.89 1.50
H 2.22 0.88 0.97
C -0.66 -1.01 0.99
H 1.84 -0.42 -1.08
C 0.72 -0.59 1.45
C 1.20 0.63 0.68
H -1.65 -1.50 -0.70
SMILES: O=C[C@H]1CCC[C@@H](Br)N1

22
C7H10F3NO
H 1.32 -0.29 -1.55
N -0.67 -0.31 -0.75
C 0.09 1.13 -2.53
H 0.36 -1.79 0.37
H -0.75 0.67 1.75
F -2.09 -2.56 -0.05
F -1.42 -2.49 2.00
H 1.90 1.89 -0.66
H 0.27 -0.57 2.48
H -1.01 -0.97 -1.44
C -0.40 -1.01 0.49
C 0.50 0.38 -1.28
H 0.24 2.17 -0.12
C 1.29 0.72 1.07
H -0.91 1.59 -2.48
O 0.80 1.26 -3.49
C 0.06 -0.03 1.56
F -2.66 -0.91 1.21
C -1.66 -1.74 0.92
H 2.12 0.02 0.95
H 1.61 1.45 1.81
C 1.00 1.40 -0.26
SMILES: O=C[C@H]1CCC[C@@H](C(F)(F)F)N1

21
C7H11NO2
H 0.08 -1.18 1.64
N 0.17 0.61 -1.11
H -0.30 3.15 1.12
H -1.98 0.74 0.48
C -0.66 -1.56 -0.35
C -0.04 2.66 0.16
C 0.10 1.17 0.23
O 2.68 -0.45 -0.35
O 0.14 3.32 -0.84
C -0.82 -0.98 1.06
H 0.84 1.12 -1.66
H -1.60 -1.45 -0.89
H -1.10 0.94 2.00
H 1.98 -2.32 -0.61
H 0.38 -1.15 -2.17
H -0.43 -2.62 -0.31
H -1.64 -1.48 1.57
C 1.80 -1.23 -0.65
C 0.42 -0.81 -1.13
C -1.04 0.52 1.00
H 1.03 1.00 0.81
SMILES: O=C[C@H]1CCC[C@H](C=O)N1

23
C7H13NO2
N -0.08 0.78 -0.58
O -2.03 1.79 1.17
O 1.90 2.09 -1.93
H -3.19 0.24 0.57
H 0.94 -0.71 -1.69
H -1.48 -0.78 -0.91
H 1.90 0.07 1.08
C -0.72 -0.87 1.09
C 1.12 0.06 -0.91
H -0.58 -0.17 1.92
H -2.69 1.32 -0.74
C -2.35 0.83 0.19
C 2.15 0.98 -1.52
H 0.92 -2.12 1.74
C -1.17 -0.07 -0.13
H 0.41 -2.40 0.08
H -0.36 1.36 -1.36
H 2.57 -1.21 0.06
C 1.65 -0.67 0.31
H -1.15 2.11 0.95
H 3.17 0.56 -1.60
H -1.51 -1.56 1.38
C 0.58 -1.62 0.83
SMILES: O=C[C@H]1CCC[C@@H](CO)N1

19
C6H10ClNO
O 1.72 -1.91 2.07
H -0.52 2.28 -1.50
C -1.11 -0.48 0.49
H -1.39 -0.01 -1.58
H -2.41 0.93 -0.51
H -0.47 2.24 0.26
C -1.41 0.51 -0.63
H 2.19 -0.14 0.50
Cl 1.38 0.38 -2.35
H -1.80 -1.33 0.45
H -0.04 -2.76 1.61
C 1.04 1.09 -0.65
H 1.78 1.88 -0.58
H 0.40 -1.54 -0.58
C -0.38 1.63 -0.65
C 0.69 -1.95 1.44
N 1.23 0.15 0.37
H -1.23 0.00 1.47
C 0.32 -0.98 0.36
SMILES: O=C[C@H]1CCC[C@H](Cl)N1

19
C6H10ClNO
Cl -1.17 -2.16 -0.59
H -1.46 -0.44 1.80
O 2.22 -1.46 0.92
C -1.51 -0.36 -0.22
N -1.02 0.05 1.04
H 0.72 2.02 0.24
C 1.11 -1.23 1.31
C -0.93 0.46 -1.35
H 2.12 0.95 0.17
C 0.59 0.51 -1.29
C 1.04 0.99 0.09
H -1.28 0.06 -2.30
H 0.97 1.18 -2.06
C 0.43 0.14 1.19
H -1.34 1.47 -1.25
H 0.52 -1.99 1.84
H -2.60 -0.34 -0.21
H 0.61 0.61 2.16
H 0.99 -0.48 -1.48
SMILES: O=C[C@H]1CCC[C@@H](Cl)N1